Conformers, computed (gas phase, atoms numbered as in the SMILES, hydrogens last, ±0.004 eV)

O=C1NC(=O)[C@H](c2ccccc2)[C@@H]1O:

conformer	shape	energy above the lowest (eV)
1	C4-C6-C7-C8 -74°; C6-C13-O14-H23 -150°	0.000
2	C4-C6-C7-C8 -47°; C6-C13-O14-H23 -56°	0.024
3	C4-C6-C7-C8 138°; C6-C13-O14-H23 -171°	0.037
4	C4-C6-C7-C8 145°; C6-C13-O14-H23 51°	0.042

O=C1NC(=O)[C@H](c2ccccc2)[C@H]1OC(F)(F)F:

conformer	shape	energy above the lowest (eV)
1	C4-C6-C7-C8 149°; C6-C13-O14-C15 -131°; C13-O14-C15-F16 -178°	0.000
2	C4-C6-C7-C8 -58°; C6-C13-O14-C15 -89°; C13-O14-C15-F16 -178°	0.010
3	C4-C6-C7-C8 -13°; C6-C13-O14-C15 -97°; C13-O14-C15-F16 59°	0.039
4	C4-C6-C7-C8 -43°; C6-C13-O14-C15 51°; C13-O14-C15-F16 -85°	0.066

O=C1NC(=O)[C@H](c2ccco2)[C@@H]1CCl:

conformer	shape	energy above the lowest (eV)
1	C4-C6-C7-C8 128°; C6-C12-C13-Cl14 69°	0.000
2	C4-C6-C7-C8 -3°; C6-C12-C13-Cl14 -61°	0.016
3	C4-C6-C7-C8 -26°; C6-C12-C13-Cl14 76°	0.070
4	C4-C6-C7-C8 121°; C6-C12-C13-Cl14 158°	0.124

O=C1NC(=O)[C@H](c2ccco2)[C@@H]1Cl:

conformer	shape	energy above the lowest (eV)
1	C4-C6-C7-C8 -5°	0.000
2	C4-C6-C7-C8 126°	0.021

19
O=C1NC(=O)[C@H](c2ccco2)[C@@H]1Cl conformer 1, 0.000 eV
O 3.14 -2.37 0.26
C 2.37 -1.45 0.20
N 2.65 -0.14 0.52
C 1.64 0.76 0.23
O 1.65 1.93 0.50
C 0.58 -0.02 -0.54
C -0.81 0.42 -0.30
C -1.39 1.34 0.52
C -2.80 1.24 0.27
C -2.96 0.29 -0.67
O -1.75 -0.22 -1.04
C 0.90 -1.49 -0.21
Cl -0.00 -2.08 1.20
H 3.53 0.15 0.93
H 0.83 0.12 -1.60
H -0.88 1.99 1.19
H -3.58 1.82 0.74
H -3.82 -0.12 -1.17
H 0.73 -2.18 -1.02

19
O=C1NC(=O)[C@H](c2ccco2)[C@@H]1Cl conformer 2, 0.021 eV
O -2.04 2.71 -0.58
C -1.45 1.93 0.12
N -0.36 2.22 0.92
C 0.24 1.12 1.51
O 1.16 1.15 2.28
C -0.47 -0.13 0.96
C 0.41 -0.79 -0.03
C 0.88 -2.06 -0.16
C 1.66 -2.07 -1.35
C 1.61 -0.81 -1.85
O 0.85 -0.01 -1.06
C -1.77 0.46 0.37
Cl -2.41 -0.35 -1.05
H 0.01 3.15 1.03
H -0.66 -0.82 1.77
H 0.68 -2.87 0.51
H 2.20 -2.90 -1.78
H 2.03 -0.34 -2.72
H -2.56 0.44 1.12